Reaction energies (computed, isolated molecules, 298.15 K, ±0.7 kcal/mol):

reaction                                                                                         type                                                   heat of reaction (kcal/mol)
O=C1CC(c2ccccc2)CN1F + nitric acid, O[N+](=O)[O-] ⇌ O=C1CC(c2ccccc2[N+](=O)[O-])CN1F + water, O  nitration of the aromatic ring with nitric acid        -26.9
O=C1CC(c2ccccc2)CN1O + chlorine, ClCl ⇌ O=C1CC(Cl)(c2ccccc2)CN1O + hydrogen chloride, Cl         chlorination of a saturated carbon                     -27.8
O=C1CC(c2ccccc2)CN1S + chlorine, ClCl ⇌ O=C1CC(c2ccc(Cl)cc2)CN1S + hydrogen chloride, Cl         chlorination of the aromatic ring                      -29.1
O=C1CCCN1C(F)(F)F + chlorine, ClCl ⇌ O=C1C(Cl)CCN1C(F)(F)F + hydrogen chloride, Cl               chlorination of a saturated carbon                     -26.2
O=C1CCCN1C1CC1 + hydrogen, [H][H] ⇌ CC(C)N1CCCC1=O                                               opening of the three-membered ring with hydrogen       -39.8
O=C1CCCN1Cc1ccccc1 + nitric acid, O[N+](=O)[O-] ⇌ O=C1CCCN1Cc1ccc([N+](=O)[O-])cc1 + water, O    nitration of the aromatic ring with nitric acid        -30.5
O=C1CCCN1F + chlorine, ClCl ⇌ O=C1C(Cl)CCN1F + hydrogen chloride, Cl                             chlorination of a saturated carbon                     -25.6
O=CC1CC(=O)N(CO)C1 + hydrogen peroxide, OO ⇌ O=C(O)C1CC(=O)N(CO)C1 + water, O                    oxidation of the C(=O)-H group with hydrogen peroxide  -88.1